**Calculated reaction energies (gas phase, 298.15 K, ±0.7 kcal/mol)**

reaction	type	ΔH (kcal/mol)	ΔG (kcal/mol)	log10 K
CCOc1ccccc1C + chlorine, ClCl → CCOc1cccc(Cl)c1C + hydrogen chloride, Cl	chlorination of the aromatic ring	-29.2	-28.9	21.2
CCOc1ccccc1C + chlorine, ClCl → Cc1ccccc1OCCCl + hydrogen chloride, Cl	chlorination of a saturated carbon	-27.0	-26.6	19.5
CCOc1ccccc1C + nitric acid, O[N+](=O)[O-] → CCOc1cc([N+](=O)[O-])ccc1C + water, O	nitration of the aromatic ring with nitric acid	-31.9	-30.5	22.3
CCOc1ccccc1C + chlorine, ClCl → CCOc1c(C)cccc1Cl + hydrogen chloride, Cl	chlorination of the aromatic ring	-26.3	-26.1	19.1